Relaxed molecules: computed positions (Å); atoms in the order of the SMILES, hydrogens last

COc1cccc(S(=O)(=O)OC)c1

23
COc1cccc(S(=O)(=O)OC)c1
C 0.84 2.82 -1.91
O -0.51 2.48 -1.63
C -0.73 1.28 -1.05
C -2.07 0.96 -0.80
C -2.41 -0.25 -0.23
C -1.42 -1.18 0.11
C -0.10 -0.84 -0.15
S 1.18 -1.97 0.28
O 0.58 -3.22 0.63
O 2.22 -1.88 -0.67
O 1.79 -1.31 1.59
C 0.99 -1.40 2.78
C 0.27 0.37 -0.73
H 1.29 2.11 -2.60
H 1.43 2.87 -0.99
H 0.81 3.80 -2.37
H -2.83 1.68 -1.07
H -3.45 -0.49 -0.05
H -1.66 -2.14 0.54
H 0.08 -0.83 2.66
H 0.77 -2.44 3.00
H 1.61 -0.97 3.56
H 1.31 0.57 -0.92

Angles: C1–O2–C3 117°, O2–C3–C4 116°, O2–C3–C13 124°, C4–C3–C13 120°, C3–C4–C5 121°, C4–C5–C6 121°, C5–C6–C7 118°, C6–C7–S8 119°, C6–C7–C13 123°, S8–C7–C13 118°, C7–S8–O9 108°, C7–S8–O10 109°, C7–S8–O11 102°, O9–S8–O10 122°, O9–S8–O11 109°, O10–S8–O11 104°, S8–O11–C12 116°, C3–C13–C7 118°

CN(C)CC(O)O

18
CN(C)CC(O)O
C 0.48 -0.52 -1.92
N -0.13 -0.25 -0.63
C -0.70 -1.48 -0.09
C 0.81 0.37 0.29
C 0.09 1.30 1.25
O -0.50 0.50 2.27
O -0.87 2.05 0.58
H 0.85 0.41 -2.36
H 1.32 -1.23 -1.85
H -0.26 -0.94 -2.60
H 0.07 -2.25 0.05
H -1.45 -1.86 -0.78
H -1.16 -1.28 0.87
H 1.40 -0.36 0.84
H 1.50 0.99 -0.30
H 0.79 2.00 1.70
H -1.07 1.09 2.78
H -1.18 1.46 -0.12

Angles: C1–N2–C3 110°, C1–N2–C4 112°, C3–N2–C4 112°, N2–C4–C5 111°, C4–C5–O6 108°, C4–C5–O7 111°, O6–C5–O7 111°